# Computed tautomeric equilibria (isolated molecules, 298.15 K, ±3 kJ/mol)

tautomer A: tautomer B, ΔH (A to B) (kJ/mol), ΔG (A to B) (kJ/mol), B at equilibrium (%)
OC(=NC1(F)CCOC1Sc1ccccn1)N1CCCNC1: O=C(NC1(F)CCOC1Sc1ccccn1)N1CCCNC1, -57, -55, >99
OC(=NC1(O)CC(OC(F)(F)F)C1)C1CCOCO1: O=C(NC1(O)CC(OC(F)(F)F)C1)C1CCOCO1, -76, -76, >99
OC(NC1(O)CC(OC(F)(F)F)C1)=C1CCOCO1: O=C(NC1(O)CC(OC(F)(F)F)C1)C1CCOCO1, -110, -111, >99